# Electron affinities of radicals (calculated, gas phase, 298.15 K, machine-learned potential, ±0.5 kcal/mol)

| radical | anion | electron affinity (kcal/mol) |
| --- | --- | --- |
| COC1CCC[C](C(=O)O)C1 | COC1CCC[C-](C(=O)O)C1 | 39.4 |
| COC1CCCC(C([O])=O)C1 | COC1CCCC(C(=O)[O-])C1 | 80.1 |